## Enthalpies of isomers of C6H6F3NO (calculated, gas phase, 298.15 K, ±0.009 eV)

isomer	ΔH relative to the lowest isomer listed (eV)
C=C/C=C(/N)C(=O)C(F)(F)F	0.263
C=C/C=C(\N)C(=O)C(F)(F)F	0.000